Bonds broken and formed, calculated (isolated molecules, 298.15 K, bond dissociation enthalpies in kcal/mol, machine-learned potential, ±0.5 kcal/mol)

CC(=O)C1CCNN1 + chlorine (ClCl) → hydrogen chloride (Cl) + CC(=O)C1NNCC1Cl
Broken: H-C in CC(=O)C1CCNN1 98.6, Cl-Cl in chlorine (ClCl) 57.8
Formed: H-Cl in hydrogen chloride (Cl) 103.0, C-Cl in CC(=O)C1NNCC1Cl 81.8
ΔH = 156.4 - 184.8 = -28.4 kcal/mol

CC(=O)Cc1nnno1 + chlorine (ClCl) → O=C(CCl)Cc1nnno1 + hydrogen chloride (Cl)
Broken: C-H in CC(=O)Cc1nnno1 95.8, Cl-Cl in chlorine (ClCl) 57.8
Formed: C-Cl in O=C(CCl)Cc1nnno1 75.9, H-Cl in hydrogen chloride (Cl) 103.0
ΔH = 153.6 - 178.9 = -25.3 kcal/mol

CC(=O)N1CCC1 + chloromethane (CCl) → methane (C) + CC(=O)N1CCC1Cl
Broken: H-C in CC(=O)N1CCC1 93.0, C-Cl in chloromethane (CCl) 83.6
Formed: H-C in methane (C) 104.7, C-Cl in CC(=O)N1CCC1Cl 80.7
ΔH = 176.6 - 185.4 = -8.8 kcal/mol